**Computed bond strengths of CCc1ccnc(C(=O)O)n1 (gas phase, 298.15 K, ±2 kJ/mol)**

bond	radicals formed	bond dissociation enthalpy (kJ/mol)
C-C	[CH3] + [CH2]c1ccnc(C(=O)O)n1	337.0
C-C	[CH2]C + O=C(O)c1n[c]ccn1	421.9
C-C	CCc1ccn[c]n1 + O=[C]O	414.3
C-O	CCc1ccnc([C]=O)n1 + [OH]	460.4
C-H	[CH2]Cc1ccnc(C(=O)O)n1 + [H]	427.5
C-H	C[CH]c1ccnc(C(=O)O)n1 + [H]	366.6
C-H	CCc1[c]cnc(C(=O)O)n1 + [H]	480.2
C-H	CCc1c[c]nc(C(=O)O)n1 + [H]	451.0
O-H	CCc1ccnc(C([O])=O)n1 + [H]	461.6